Tautomeric equilibria, computed (gas phase, 298.15 K, machine-learned potential, ±2 kJ/mol)

tautomer A	tautomer B	ΔH (A to B) (kJ/mol)	ΔG (A to B) (kJ/mol)
C=C(O)NCOC(O)C(=N)OC(C)=O	CC(=O)NCOC(=O)C(N)OC(C)=O	-174.6	-179.6
C=C(O)OC(N)C(=O)OCNC(C)=O	CC(=O)NCOC(=O)C(N)OC(C)=O	-113.1	-122.7
CC(=O)OC(=N)C(O)OCN=C(C)O	CC(=O)NCOC(=O)C(N)OC(C)=O	-131.8	-133.9
C=C(O)OC(N)=C(O)OCNC(C)=O	CC(=O)NCOC(=O)C(N)OC(C)=O	-216.6	-221.8
CC(O)=NCOC(O)C(=N)S(C)(=O)=O	CC(=O)NCOC(=O)C(N)S(C)(=O)=O	-150.1	-147.2
CC(=O)NCOC(O)=C(N)S(C)(=O)=O	CC(=O)NCOC(=O)C(N)S(C)(=O)=O	-64.6	-61.3
C=C(O)NCOC(=O)C(N)S(C)(=O)=O	CC(=O)NCOC(=O)C(N)S(C)(=O)=O	-95.3	-94.6
CC(O)=NCOC(=O)C(N)S(C)(=O)=O	CC(=O)NCOC(=O)C(N)S(C)(=O)=O	-50.5	-49.4
C=C(O)NCOC(O)C(=N)[N+](=O)[O-]	CC(=O)NCOC(=O)C(N)[N+](=O)[O-]	-200.9	-203.4
CC(O)=NCOC(=O)C(N)[N+](=O)[O-]	CC(=O)NCOC(=O)C(N)[N+](=O)[O-]	-60.2	-59.9
CC(=O)NCOC(=O)C(N)=[N+]([O-])O	CC(=O)NCOC(=O)C(N)[N+](=O)[O-]	-45.8	-43.3
CC(O)=NCOC(=O)C(N)=[N+]([O-])O	CC(=O)NCOC(=O)C(N)[N+](=O)[O-]	-82.1	-86.2
CC(=O)OC(=N)C(O)OCC#N	CC(=O)OC(N)C(=O)OCC#N	-65.5	-66.1
C=C(O)OC(N)=C(O)OCC#N	CC(=O)OC(N)C(=O)OCC#N	-213.1	-215.5
C=C(O)OC(N)C(=O)OCC#N	CC(=O)OC(N)C(=O)OCC#N	-113.6	-115.8
CC(=O)OC(N)=C(O)OCC#N	CC(=O)OC(N)C(=O)OCC#N	-116.9	-115.4